# Computed isomers (isolated molecules, 298.15 K)

## C7H8BNO3 (±0.2 kcal/mol)

isomer: ΔH relative to the lowest isomer listed (kcal/mol)
OB(O)/N=C/C=C/c1ccco1: 0.0
OB(O)/N=C\C=C\c1ccco1: 0.9
OB(O)/N=C/C=C\c1ccco1: 2.7
OB(O)/N=C\C=C/c1ccco1: 3.7

## C12H17NO2Si (±0.3 kcal/mol)

C[Si](C)(C)COC(=O)/C=C/c1ccncc1: 0.0
C[Si](C)(C)COC(=O)/C=C\c1ccncc1: 3.7

## C9H5ClN8OS3 (±0.3 kcal/mol)

O/N=C/C(=C(\Sc1nnsn1)c1ccsc1Cl)n1ncnn1: 0.0
O/N=C/C(=C(/Sc1nnsn1)c1ccsc1Cl)n1ncnn1: 0.6
O/N=C\C(=C(/Sc1nnsn1)c1ccsc1Cl)n1ncnn1: 2.3
O/N=C\C(=C(\Sc1nnsn1)c1ccsc1Cl)n1ncnn1: 3.2

## C8H12N2 (±0.5 kcal/mol)

NCCc1cccc(N)c1: 0.0
CCNc1cccc(N)c1: 1.2
CC(C)(C)c1ccncn1: 1.3
Cc1cccc(NCN)c1: 3.3
CCc1ncccc1CN: 5.4
NCCNc1ccccc1: 7.0
NCc1cccc(CN)c1: 7.1
CNc1cccc(CN)c1: 8.3
Cc1ncccc1N(C)C: 14.4
C=C(C)c1ccc(CN)[nH]1: 14.5
C=CCc1ccc(CN)[nH]1: 21.0
Nc1ccc(C2CCC2)[nH]1: 24.7